Distorted molecules: calculated positions (Å) and forces (eV/Å, ±0.009); atoms in the order of the SMILES, hydrogens last

## O=CCCC(=O)C1CCC1

Energy above the relaxed shape: 0.435 eV

atom x y z Fx Fy Fz
O1 -1.017 1.959 1.516 0.310 -0.616 1.105
C2 -0.653 1.463 2.572 0.104 0.731 -0.226
C3 -0.367 -0.014 2.780 -0.225 0.421 -0.357
C4 -0.439 -0.764 1.464 -3.026 -1.646 0.717
C5 0.599 -0.452 0.488 1.270 1.573 0.006
O6 1.610 0.140 0.833 0.026 -0.274 0.055
C7 0.333 -0.720 -0.926 -1.096 -0.145 -1.437
C8 1.352 -0.370 -1.985 1.163 -0.168 -1.033
C9 0.241 0.176 -2.935 0.575 -0.940 1.948
C10 -0.668 0.243 -1.711 1.679 1.983 1.893
H11 -0.482 2.116 3.479 -0.209 -0.422 -0.638
H12 0.639 -0.104 3.188 -0.064 0.063 0.248
H13 -1.107 -0.384 3.518 0.471 0.062 -0.343
H14 -1.471 -0.631 1.001 1.256 0.095 0.365
H15 -0.447 -1.864 1.672 0.309 0.648 -0.166
H16 -0.063 -1.718 -1.059 -0.004 -0.447 0.038
H17 2.051 -1.136 -2.357 -0.580 -0.052 0.078
H18 2.012 0.414 -1.661 -0.002 0.564 0.365
H19 -0.104 -0.576 -3.580 -0.329 -0.904 -1.100
H20 0.452 1.070 -3.438 0.183 1.151 -0.735
H21 -1.656 -0.072 -1.776 -1.702 -0.537 -0.220
H22 -0.635 1.267 -1.222 -0.110 -1.141 -0.564

## C=C(CO/C=C/c1ccc(C#N)cc1)C(=O)O

Energy above the relaxed shape: 0.603 eV

atom x y z Fx Fy Fz
C1 -1.942 -2.961 2.911 -2.024 -1.604 -1.596
C2 -1.049 -2.026 3.065 2.000 0.501 1.617
C3 -0.510 -1.159 2.006 1.701 0.888 0.208
O4 -1.139 -1.393 0.800 -0.285 -0.637 -0.289
C5 -0.721 -0.675 -0.249 -2.730 -2.185 -1.989
C6 0.173 0.270 -0.329 0.968 1.014 1.153
C7 0.460 1.015 -1.539 -0.080 -1.605 -0.204
C8 0.248 0.485 -2.820 0.269 0.922 -0.577
C9 0.606 1.236 -3.943 -1.472 -2.577 -0.688
C10 1.197 2.460 -3.837 0.413 0.937 0.414
C11 1.556 3.220 -4.975 0.017 -0.191 -0.003
N12 1.877 3.836 -5.891 0.205 0.512 -0.738
C13 1.468 2.963 -2.584 -0.641 -1.090 2.275
C14 1.083 2.213 -1.419 1.064 2.069 -2.434
C15 -0.370 -1.796 4.420 -1.265 0.707 -1.665
O16 0.433 -0.917 4.599 0.404 -0.204 0.163
O17 -0.887 -2.561 5.369 1.065 -0.159 2.059
H18 -2.418 -3.150 1.917 0.579 0.341 0.958
H19 -2.284 -3.601 3.706 0.124 0.092 0.237
H20 0.619 -1.253 1.906 -1.173 -0.162 0.182
H21 -0.674 -0.125 2.288 0.025 0.420 0.214
H22 -1.331 -1.036 -1.134 0.933 0.725 0.969
H23 0.661 0.553 0.606 0.082 0.222 -0.426
H24 -0.166 -0.493 -2.976 -0.124 -0.184 0.098
H25 0.361 0.785 -4.926 0.403 0.552 0.639
H26 1.954 3.896 -2.430 0.286 0.575 -0.148
H27 1.322 2.598 -0.469 0.177 0.431 0.942
H28 -0.375 -2.349 6.208 -0.917 -0.307 -1.370

## CCC(=O)C(=O)C[C@@H]1CO1

Energy above the relaxed shape: 3.315 eV

atom x y z Fx Fy Fz
C1 1.248 -0.278 2.973 -6.430 12.203 -6.897
C2 0.513 -0.840 1.791 0.517 0.245 -3.361
C3 -0.447 0.076 0.965 3.083 3.955 4.622
O4 -0.516 1.278 1.318 -0.384 -1.758 -0.715
C5 -1.119 -0.268 -0.222 -3.192 -7.353 -2.435
O6 -1.500 -1.532 -0.349 1.718 4.672 0.588
C7 -1.550 0.662 -1.280 2.561 0.651 0.267
C8 -0.406 0.816 -2.287 0.409 5.198 1.874
C9 0.352 -0.261 -2.774 2.121 -1.441 1.097
O10 0.924 0.560 -1.601 -1.861 -1.002 -1.578
H11 1.726 -0.871 3.427 7.245 -8.281 5.707
H12 1.851 0.715 2.531 -1.080 -2.793 1.498
H13 0.565 0.183 3.709 -0.007 -0.164 -0.439
H14 -0.036 -1.711 2.034 -0.265 -1.273 -0.030
H15 1.287 -1.035 0.926 -1.265 -0.383 1.626
H16 -1.779 1.598 -0.828 -0.156 0.830 0.090
H17 -2.356 0.237 -1.739 -2.319 -0.972 -1.150
H18 -0.344 1.959 -2.676 -0.292 -3.152 0.129
H19 1.062 -0.104 -3.594 -0.814 -0.503 0.024
H20 0.068 -1.297 -2.407 0.412 1.320 -0.914

## C=C/C=C(/Cl)C(=O)CCO

Energy above the relaxed shape: 0.194 eV

atom x y z Fx Fy Fz
C1 0.832 -3.723 -0.794 -1.163 0.670 -1.792
C2 0.508 -2.425 -0.620 -0.455 -0.218 -1.020
C3 0.852 -1.764 0.605 0.047 0.493 -0.681
C4 0.659 -0.478 0.909 -0.280 1.302 1.298
Cl5 1.167 0.054 2.536 -0.056 -0.276 -0.628
C6 -0.047 0.592 0.128 0.426 -1.336 -0.554
O7 -0.474 0.282 -0.974 -0.156 0.314 0.037
C8 -0.191 1.961 0.676 -0.926 0.838 -0.455
C9 -0.907 2.885 -0.333 0.654 0.539 0.993
O10 -2.222 2.492 -0.584 -0.371 -0.298 -0.181
H11 1.367 -4.273 -0.080 0.600 -0.661 0.940
H12 0.516 -4.238 -1.721 0.378 0.330 0.717
H13 -0.026 -1.859 -1.410 0.452 -0.555 0.795
H14 1.384 -2.332 1.320 0.369 -0.627 0.691
H15 -0.817 1.922 1.576 0.394 -0.004 0.042
H16 0.782 2.384 0.902 0.147 -0.080 0.334
H17 -0.912 3.903 0.117 -0.282 -0.660 -0.318
H18 -0.327 2.960 -1.242 0.197 -0.101 -0.379
H19 -2.171 1.648 -1.057 0.026 0.331 0.159

## [N-]=[N+]=NC(=O)c1ccccc1

Energy above the relaxed shape: 7.072 eV

atom x y z Fx Fy Fz
N1 -1.468 2.289 3.977 0.255 -1.480 -2.153
N2 -0.960 1.689 3.120 0.701 2.368 3.730
N3 -0.118 1.165 2.385 -2.442 -0.772 -1.149
C4 -1.152 0.631 1.180 27.239 -4.782 1.037
O5 -2.144 0.863 1.128 -23.840 4.962 -1.168
C6 -0.133 0.001 0.136 -23.303 3.929 0.749
C7 -0.863 -0.286 -0.974 -1.345 -5.756 -3.395
C8 -0.174 -1.193 -1.852 -1.070 3.253 -1.872
C9 1.279 -1.120 -1.894 -4.149 -0.158 0.376
C10 1.885 -0.517 -0.878 0.792 -0.885 1.902
C11 0.983 -0.122 0.237 27.146 1.120 3.378
H12 -1.977 -0.425 -0.950 1.189 0.908 -0.101
H13 -0.739 -1.455 -2.795 0.795 -0.325 1.265
H14 1.714 -1.477 -2.746 1.485 -1.040 -1.776
H15 3.001 -0.664 -0.916 -1.221 1.085 0.921
H16 1.659 0.534 1.083 -2.230 -2.424 -1.743

## CC(=O)N/C=C/OCC(C)(C)C

Energy above the relaxed shape: 0.875 eV

atom x y z Fx Fy Fz
C1 1.254 -5.249 -0.886 -1.664 -1.021 -2.442
C2 1.359 -3.822 -0.520 -1.396 1.052 -0.056
O3 2.363 -3.284 -0.156 2.106 0.351 0.540
N4 0.217 -3.069 -0.611 -3.906 -2.972 -1.577
C5 0.101 -1.729 -0.359 2.068 0.926 0.940
C6 -1.006 -1.011 -0.453 -1.805 -0.626 -0.935
O7 -1.232 0.305 -0.245 2.251 0.177 0.832
C8 0.010 0.950 0.238 -2.993 2.591 -0.542
C9 -0.381 2.478 0.492 0.883 -1.596 -1.652
C10 -1.469 2.558 1.527 1.917 0.550 1.459
C11 -0.812 3.109 -0.871 -2.618 -0.420 2.348
C12 0.887 3.138 0.959 -0.187 1.162 -0.572
H13 1.743 -5.430 -1.912 -0.763 0.359 1.506
H14 1.767 -5.847 -0.183 0.572 -0.553 0.762
H15 0.159 -5.607 -0.944 1.702 0.530 0.018
H16 -0.696 -3.559 -0.916 2.334 0.996 0.691
H17 1.063 -1.372 -0.017 -0.177 0.446 -0.012
H18 -1.914 -1.489 -0.829 0.148 0.057 0.170
H19 0.316 0.541 1.166 0.331 -0.784 0.772
H20 0.758 0.907 -0.525 0.542 -0.293 -0.452
H21 -1.143 2.118 2.510 -0.255 0.324 -0.924
H22 -2.313 2.067 1.195 -1.897 -1.057 -0.578
H23 -1.699 3.597 1.705 -0.214 0.397 0.146
H24 -1.092 4.156 -0.674 0.267 -0.220 -0.294
H25 -0.074 3.029 -1.598 1.351 -0.048 -1.234
H26 -1.742 2.590 -1.212 0.801 0.417 0.085
H27 1.256 2.675 1.836 0.374 -0.281 1.084
H28 0.707 4.211 1.127 0.059 -0.305 0.235
H29 1.672 3.096 0.216 0.170 -0.159 -0.320

## CC[C@@H]1CCC[C@@H](N[N+](=O)[O-])C1

Energy above the relaxed shape: 0.149 eV

atom x y z Fx Fy Fz
C1 1.394 0.431 2.726 -0.011 -0.004 0.020
C2 1.824 -0.192 1.405 0.015 -0.033 -0.020
C3 0.688 -0.378 0.402 0.032 0.040 0.023
C4 1.164 -1.153 -0.824 -0.010 -0.004 -0.022
C5 0.047 -1.358 -1.842 0.034 0.019 -0.017
C6 -0.562 -0.023 -2.260 -0.011 -0.046 0.011
C7 -1.029 0.802 -1.065 1.052 -3.198 1.112
N8 -2.222 0.147 -0.519 0.011 -0.106 0.025
N9 -2.872 0.791 0.514 -0.007 -0.005 -0.006
O10 -3.506 0.077 1.275 -0.009 -0.011 0.020
O11 -2.803 2.006 0.552 0.019 0.020 -0.016
C12 0.085 0.958 -0.029 0.017 -0.066 0.015
H13 2.221 0.450 3.434 0.000 0.005 -0.003
H14 1.047 1.455 2.599 0.000 0.005 -0.001
H15 0.582 -0.141 3.178 0.004 0.002 -0.002
H16 2.274 -1.170 1.598 -0.006 0.016 -0.002
H17 2.604 0.419 0.941 -0.007 -0.004 0.005
H18 -0.092 -0.970 0.900 -0.010 -0.006 -0.003
H19 1.980 -0.592 -1.295 -0.003 -0.005 0.005
H20 1.578 -2.115 -0.517 0.000 -0.004 0.003
H21 -0.720 -2.011 -1.415 -0.013 -0.011 0.007
H22 0.425 -1.878 -2.723 -0.004 0.000 0.011
H23 -1.393 -0.167 -2.952 0.014 0.003 0.014
H24 0.198 0.563 -2.780 0.007 0.009 -0.009
H25 -1.330 1.705 -1.375 -1.105 3.373 -1.169
H26 -2.130 -0.822 -0.247 -0.014 0.012 -0.006
H27 0.875 1.572 -0.475 -0.002 -0.003 0.000
H28 -0.299 1.514 0.826 0.004 0.002 0.002

## COCC[C@@H](O)[C@H](O)N(C)C

Energy above the relaxed shape: 11.561 eV

atom x y z Fx Fy Fz
C1 -1.158 -1.263 3.682 -8.008 -1.355 13.023
O2 -0.438 -1.167 2.720 4.635 -0.054 -10.764
C3 -1.087 -1.679 1.445 -12.476 -3.752 13.124
C4 -0.447 -1.499 0.376 6.411 3.190 -7.220
C5 -0.344 -0.013 0.151 10.154 -2.060 -2.863
O6 0.630 0.611 1.052 0.837 4.865 -8.153
C7 0.534 0.145 -1.223 3.058 -3.620 -4.975
O8 2.007 -0.049 -1.175 -1.242 1.847 6.345
N9 0.267 1.180 -2.122 -0.340 6.867 0.705
C10 0.948 1.249 -3.477 0.078 -1.027 2.477
C11 0.644 2.601 -1.405 -2.576 -3.814 3.012
H12 -1.681 -2.280 4.012 2.193 0.272 -0.883
H13 -0.552 -0.904 4.692 -1.759 -0.754 -2.414
H14 -2.289 -0.875 3.765 2.197 1.222 -0.989
H15 -2.212 -1.088 1.364 2.775 -1.279 0.688
H16 -1.590 -2.880 1.817 1.998 3.165 -1.215
H17 0.476 -1.977 0.445 2.192 -0.381 -0.310
H18 -0.864 -1.858 -0.487 -1.537 -1.150 -1.910
H19 -1.070 0.353 -0.355 -6.144 3.734 -1.040
H20 0.294 0.182 1.680 -2.711 -4.734 10.128
H21 0.358 -0.613 -2.115 -0.488 -0.508 2.528
H22 2.093 0.455 0.204 -0.298 -1.840 -4.471
H23 0.785 0.257 -3.908 -0.353 0.473 -0.749
H24 0.558 2.158 -3.949 -0.042 -0.770 -0.301
H25 2.034 1.319 -3.337 -0.144 0.215 -0.068
H26 0.202 2.398 -0.285 0.494 1.221 -2.801
H27 0.311 3.509 -1.855 -0.697 0.154 -0.528
H28 1.656 2.679 -1.146 1.796 -0.128 -0.379